Computed positions (Å), a relaxed molecule. Atoms in the order of the SMILES, hydrogens last

# C=C[C@@H](CC1CC1)C(=O)O

Double bonds: C1=C2, C8=O9

Angles: C1–C2–C3 124°, C2–C3–C4 111°, C2–C3–C8 109°, C4–C3–C8 109°, C3–C4–C5 113°, C4–C5–C6 119°, C4–C5–C7 120°, C6–C5–C7 60°, C5–C6–C7 60°, C5–C7–C6 60°, C3–C8–O9 125°, C3–C8–O10 113°, O9–C8–O10 123°

C3 [C@@H]: H14, C4, C8 clockwise seen from C2

22
C=C[C@@H](CC1CC1)C(=O)O
C -3.323 -0.620 -0.596
C -2.083 -0.344 -0.995
C -0.997 0.143 -0.078
C 0.142 -0.882 0.016
C 1.227 -0.467 0.972
C 2.604 -1.041 0.817
C 2.354 0.405 0.491
C -0.451 1.443 -0.622
O 0.058 1.571 -1.706
O -0.601 2.470 0.235
H -3.625 -0.486 0.434
H -4.063 -0.987 -1.291
H -1.796 -0.476 -2.032
H -1.410 0.327 0.913
H 0.566 -1.024 -0.981
H -0.292 -1.835 0.324
H 0.897 -0.296 1.990
H 3.164 -1.271 1.710
H 2.769 -1.717 -0.010
H 2.744 1.150 1.168
H 2.349 0.691 -0.550
H -0.232 3.246 -0.207